# Calculated geometry (isolated molecules, Å, at the energy minimum)

25
C7H14N2O2
H 0.543 0.852 -1.843
H -2.594 -0.024 1.913
N -0.326 -0.703 1.088
H -3.536 -0.609 0.710
H -1.877 0.365 -1.611
H 3.975 1.634 0.109
C 1.598 0.661 0.668
N -2.615 -0.254 0.928
O 1.938 1.927 0.388
H 3.412 3.299 0.425
H -0.991 -2.488 -0.990
H 3.497 2.103 1.748
C 0.189 0.355 0.232
H -1.736 -2.174 1.244
H 0.931 -0.817 -1.413
H -1.156 -0.767 -2.750
O 2.355 -0.142 1.154
C -1.597 -1.261 0.654
C 3.299 2.255 0.691
C -1.176 -0.465 -1.702
H -0.424 1.246 0.366
H 0.377 -1.425 1.184
C -1.642 -1.625 -0.831
H -2.655 -1.932 -1.101
C 0.209 -0.008 -1.261

Structure: COC(=O)[C@H]1CCC[C@H](N)N1

23
C7H11NO3S
C -1.576 -0.226 -0.712
H 0.440 2.365 2.104
C 0.442 1.843 1.156
C -0.278 -2.043 -2.023
H -2.614 -0.399 -1.012
O 2.858 1.100 1.574
H 0.105 -1.053 1.911
N -0.994 0.687 -1.670
C 1.041 -0.622 2.257
O -0.940 -2.283 0.257
H 0.018 2.391 -2.009
H 0.619 -1.446 -2.185
O 1.585 -0.052 -0.222
C -0.407 1.734 -1.254
H -0.945 -1.854 -2.863
S 1.632 0.546 1.080
H -0.917 3.144 0.315
H -0.021 -3.095 -1.954
H 1.810 -1.391 2.309
H 0.942 -0.129 3.220
C -0.909 -1.596 -0.742
C -0.314 2.257 0.139
H -1.577 0.121 0.323

Structure: CC(=O)C/N=C\C=C/S(C)(=O)=O

16
C3H7NO4S
H 0.971 -0.269 2.803
O -0.525 0.894 2.060
H -0.295 -1.145 1.854
O -1.004 -1.609 -0.685
H 0.742 1.417 -0.645
C 0.202 0.627 -0.126
N 0.968 -1.141 -2.068
H -1.886 0.574 0.525
C 0.296 -0.231 1.956
H -1.152 2.197 0.616
O 1.062 -0.029 0.771
S -0.373 -0.532 -1.375
H 1.468 -0.474 -2.637
H 1.551 -1.650 -1.420
O -1.050 0.238 -2.366
C -0.974 1.134 0.736

Structure: NS(=O)(=O)[C@H]1COCO1

22
C11H9NO
C 1.078 -0.277 0.390
H 0.679 4.248 1.180
C 1.163 -2.714 -0.080
C -0.904 0.984 -0.173
C 0.440 -3.905 -0.640
C 0.967 2.165 0.858
C -1.060 3.350 0.265
H -0.494 -4.059 -0.102
C 0.403 0.962 0.368
C 0.247 3.331 0.806
H -1.609 4.280 0.234
H 0.171 -3.726 -1.679
H 2.078 -0.368 0.790
H 1.966 2.148 1.271
C -1.627 2.198 -0.216
N -0.806 -1.383 -0.632
C -1.441 -0.237 -0.657
O 2.283 -2.792 0.383
H 1.081 -4.777 -0.553
C 0.451 -1.394 -0.106
H -2.440 -0.239 -1.079
H -2.627 2.203 -0.629

Structure: CC(=O)c1cc2ccccc2cn1